Distorted molecules: computed positions (Å), displacements from the relaxed shape (Å), forces (eV/Å, ±0.009) and work on the way back, half of force times distance (eV); atoms in the order of the SMILES, hydrogens last

C=C(/C=C\[S@](C)=O)C(C)(C)C

{"atoms": ["C", "C", "C", "C", "S", "C", "O", "C", "C", "C", "C", "H", "H", "H", "H", "H", "H", "H", "H", "H", "H", "H", "H", "H", "H", "H", "H"],
 "positions": [[0.488, -0.918, 1.261], [0.045, 0.112, 0.53], [0.924, 0.716, -0.486], [1.631, 0.05, -1.407], [1.491, -1.686, -1.758], [3.168, -2.12, -1.26], [1.481, -1.776, -3.238], [-1.341, 0.725, 0.678], [-2.053, 0.666, -0.678], [-1.268, 2.128, 1.195], [-2.181, -0.018, 1.71], [1.5, -1.279, 1.146], [-0.126, -1.408, 2.001], [0.992, 1.798, -0.504], [2.246, 0.562, -2.141], [3.863, -1.511, -1.834], [3.297, -1.959, -0.192], [3.3, -3.171, -1.506], [-2.16, -0.366, -1.013], [-1.502, 1.213, -1.442], [-3.048, 1.107, -0.596], [-0.68, 2.263, 2.068], [-2.21, 2.615, 1.256], [-0.696, 2.797, 0.382], [-3.17, 0.438, 1.767], [-2.312, -1.066, 1.438], [-1.732, 0.03, 2.702]],
 "displacements": [[0.0, 0.0, 0.0], [0.0, 0.0, 0.0], [0.0, 0.0, 0.0], [0.0, 0.0, 0.0], [0.0, 0.0, 0.0], [0.0, 0.0, 0.0], [0.0, 0.0, 0.0], [0.0, 0.0, 0.0], [0.0, 0.0, 0.0], [-0.053, -0.061, 0.074], [0.0, 0.0, 0.0], [0.0, 0.0, 0.0], [0.0, 0.0, 0.0], [0.0, 0.0, 0.0], [0.0, 0.0, 0.0], [0.0, 0.0, 0.0], [0.0, 0.0, 0.0], [0.0, 0.0, 0.0], [0.0, 0.0, 0.0], [0.0, 0.0, 0.0], [0.0, 0.0, 0.0], [0.0, 0.0, 0.0], [0.0, 0.0, 0.0], [0.0, 0.0, 0.0], [0.0, 0.0, 0.0], [0.0, 0.0, 0.0], [0.0, 0.0, 0.0]],
 "forces": [[0.007, -0.026, 0.009], [0.037, 0.104, 0.014], [0.01, -0.009, -0.015], [0.002, 0.025, -0.007], [0.017, -0.002, -0.01], [-0.012, -0.01, -0.001], [-0.01, -0.002, 0.01], [-0.423, -0.827, 0.361], [0.004, 0.114, 0.079], [2.277, 2.393, -3.392], [-0.103, -0.471, -0.073], [-0.02, 0.004, -0.003], [-0.001, 0.006, 0.009], [-0.013, 0.01, 0.006], [-0.008, -0.013, 0.015], [0.004, 0.008, -0.007], [-0.001, 0.004, 0.009], [0.003, -0.003, -0.003], [0.017, 0.008, 0.022], [0.009, 0.016, -0.006], [0.0, -0.005, -0.007], [0.255, -0.175, 1.036], [-0.95, 0.117, 0.351], [-1.089, -1.218, 1.576], [0.016, 0.0, -0.011], [-0.038, -0.044, 0.045], [0.008, 0.001, -0.007]],
 "work": [[0.0], [0.0], [0.0], [0.0], [0.0], [0.0], [0.0], [0.0], [0.0], [0.259], [0.0], [0.0], [0.0], [0.0], [0.0], [0.0], [0.0], [0.0], [0.0], [0.0], [0.0], [0.0], [0.0], [0.0], [0.0], [0.0], [0.0]]}

Sum of the work: 0.259 eV. Energy above the relaxed shape: 0.279 eV

Nc1ccc([C@H](C=O)/C=C/[N+](=O)[O-])cc1

{"atoms": ["N", "C", "C", "C", "C", "C", "C", "O", "C", "C", "N", "O", "O", "C", "C", "H", "H", "H", "H", "H", "H", "H", "H", "H", "H"],
 "positions": [[-3.605, -0.259, -1.935], [-2.456, 0.076, -1.227], [-2.514, 0.347, 0.141], [-1.355, 0.619, 0.854], [-0.111, 0.627, 0.23], [1.156, 0.907, 1.003], [1.899, 2.054, 0.339], [3.033, 1.99, -0.063], [2.06, -0.272, 1.204], [1.714, -1.519, 0.915], [2.638, -2.617, 1.169], [2.239, -3.729, 0.842], [3.722, -2.382, 1.678], [-0.057, 0.361, -1.14], [-1.208, 0.087, -1.86], [-3.56, -0.107, -2.846], [-4.463, 0.084, -1.538], [-3.47, 0.34, 0.648], [-1.423, 0.825, 1.915], [0.869, 1.283, 1.993], [1.302, 2.976, 0.231], [3.044, -0.09, 1.618], [0.787, -1.854, 0.482], [0.899, 0.36, -1.65], [-1.146, -0.123, -2.919]],
 "displacements": [[0.0, 0.0, 0.0], [0.0, 0.0, 0.0], [0.0, 0.0, 0.0], [0.0, 0.0, 0.0], [0.0, 0.0, 0.0], [0.0, 0.0, 0.0], [0.0, 0.0, 0.0], [0.0, 0.0, 0.0], [0.0, 0.0, 0.0], [0.0, 0.0, 0.0], [0.0, 0.0, 0.0], [0.0, 0.0, 0.0], [0.0, 0.0, 0.0], [0.0, 0.0, 0.0], [0.0, 0.0, 0.0], [-0.003, -0.013, 0.08], [0.0, 0.0, 0.0], [0.0, 0.0, 0.0], [0.0, 0.0, 0.0], [0.0, 0.0, 0.0], [0.0, 0.0, 0.0], [0.0, 0.0, 0.0], [0.0, 0.0, 0.0], [0.0, 0.0, 0.0], [0.0, 0.0, 0.0]],
 "forces": [[-0.233, -0.621, 4.608], [-0.008, -0.036, 0.096], [0.007, -0.002, -0.022], [-0.004, 0.011, 0.016], [0.0, -0.002, -0.019], [-0.013, 0.015, 0.002], [0.037, -0.024, 0.004], [-0.021, 0.004, 0.001], [0.039, 0.006, 0.019], [0.016, -0.018, -0.003], [-0.048, -0.021, -0.014], [0.02, 0.032, 0.007], [0.017, 0.001, 0.005], [0.02, 0.003, 0.003], [-0.046, 0.006, 0.013], [0.243, 0.704, -4.752], [0.011, -0.044, 0.069], [0.003, -0.009, -0.003], [0.004, -0.002, 0.002], [0.002, 0.0, -0.006], [-0.009, 0.016, -0.003], [-0.025, -0.003, -0.013], [-0.009, -0.007, 0.001], [-0.013, 0.001, 0.007], [0.01, -0.01, -0.023]],
 "work": [[0.0], [0.0], [0.0], [0.0], [0.0], [0.0], [0.0], [0.0], [0.0], [0.0], [0.0], [0.0], [0.0], [0.0], [0.0], [0.195], [0.0], [0.0], [0.0], [0.0], [0.0], [0.0], [0.0], [0.0], [0.0]]}

Sum of the work: 0.195 eV. Energy above the relaxed shape: 0.178 eV

CC(=O)O/C=C(\O)CCN

{"atoms": ["C", "C", "O", "O", "C", "C", "O", "C", "C", "N", "H", "H", "H", "H", "H", "H", "H", "H", "H", "H", "H"],
 "positions": [[-3.487, -2.42, -0.547], [-2.13, -1.984, -0.927], [-1.782, -2.608, -1.813], [-1.231, -1.347, -0.033], [-0.238, -0.877, -0.407], [0.503, -0.136, 0.124], [-0.079, 0.613, 1.337], [2.011, 0.639, -0.104], [2.117, 1.984, -0.205], [1.941, 2.581, 1.156], [-3.099, -3.214, 0.42], [-3.904, -1.39, 0.047], [-4.138, -2.873, -1.086], [0.169, -1.214, -1.391], [0.434, 1.415, 1.764], [2.554, -0.065, 0.741], [2.239, 0.23, -1.0], [1.213, 2.6, -0.896], [2.863, 2.107, -0.478], [2.733, 2.235, 1.658], [1.873, 3.449, 1.213]],
 "displacements": [[-0.026, -0.028, -0.193], [-0.002, 0.034, 0.001], [-0.08, -0.238, 0.184], [0.218, -0.112, 0.029], [-0.063, -0.03, 0.037], [0.013, -0.173, -0.178], [-0.019, 0.047, -0.088], [0.131, 0.172, -0.049], [0.091, 0.0, -0.08], [0.096, 0.027, -0.063], [0.213, -0.08, -0.009], [0.031, 0.135, -0.049], [-0.053, -0.061, 0.049], [-0.055, 0.089, -0.059], [-0.035, 0.061, 0.112], [-0.028, -0.15, 0.048], [0.085, 0.206, 0.012], [-0.033, 0.208, -0.128], [-0.129, -0.136, 0.089], [0.069, -0.137, -0.128], [0.136, -0.109, 0.039]],
 "forces": [[3.861, 5.903, 11.76], [-1.61, -0.503, 3.109], [4.411, -2.011, -6.327], [-15.062, -5.345, 4.596], [5.666, -3.886, -12.677], [9.717, 14.995, 9.967], [0.697, -0.218, 0.064], [-4.313, -10.41, 2.933], [-23.312, 3.942, 7.966], [0.748, -9.7, -0.866], [-1.651, 2.261, -2.523], [0.193, -3.154, -1.239], [-3.391, -2.571, -4.273], [-0.222, -0.264, 0.313], [-0.442, -2.473, -2.261], [-0.565, 2.632, -1.868], [1.474, -1.564, -2.881], [2.73, -2.213, 1.563], [21.264, 4.853, -8.391], [0.313, 0.204, 0.765], [-0.505, 9.52, 0.269]],
 "work": [[1.268], [0.005], [0.519], [1.276], [0.355], [2.121], [0.015], [1.25], [1.379], [0.068], [0.255], [0.18], [-0.064], [0.015], [0.194], [0.234], [0.116], [0.375], [2.075], [0.052], [0.548]]}

Sum of the work: 12.235 eV. Energy above the relaxed shape: 11.555 eV

CC(C)=Cc1ccc(N)cc1

{"atoms": ["C", "C", "C", "C", "C", "C", "C", "C", "N", "C", "C", "H", "H", "H", "H", "H", "H", "H", "H", "H", "H", "H", "H", "H"],
 "positions": [[-1.555, -1.023, -3.217], [-0.724, -0.838, -1.979], [0.357, -1.829, -1.837], [-0.99, 0.123, -1.133], [-0.327, 0.43, 0.174], [-1.089, 0.814, 1.24], [-0.449, 1.159, 2.507], [0.928, 1.131, 2.58], [1.615, 1.522, 3.775], [1.707, 0.793, 1.469], [1.083, 0.495, 0.232], [-2.039, -2.001, -3.283], [-2.353, -0.275, -3.31], [-0.937, -0.909, -4.111], [0.764, -1.839, -0.819], [1.208, -1.571, -2.493], [0.027, -2.803, -2.128], [-1.901, 0.732, -1.27], [-2.158, 0.801, 1.23], [-1.033, 1.41, 3.366], [2.517, 1.123, 3.883], [0.999, 1.397, 4.581], [2.779, 0.816, 1.479], [1.697, 0.271, -0.641]],
 "displacements": [[0.014, -0.027, 0.026], [0.02, -0.008, 0.022], [-0.021, -0.014, 0.017], [0.051, -0.006, -0.022], [0.005, -0.027, 0.038], [-0.023, -0.004, -0.031], [-0.004, 0.017, 0.039], [-0.02, 0.002, 0.012], [0.034, 0.006, 0.022], [0.014, -0.008, 0.033], [0.022, 0.021, -0.011], [-0.021, -0.01, -0.006], [0.009, -0.021, -0.008], [0.007, -0.006, 0.023], [-0.01, 0.004, 0.024], [0.011, 0.009, 0.045], [0.001, 0.01, -0.01], [0.022, 0.001, 0.039], [-0.011, -0.035, 0.014], [0.007, -0.002, 0.035], [0.013, -0.008, 0.014], [-0.026, 0.022, 0.002], [0.005, -0.001, -0.007], [0.031, 0.015, -0.016]],
 "forces": [[-0.438, 0.486, -0.451], [-0.375, -1.046, -1.479], [1.483, 0.511, 0.412], [-1.218, 1.675, 2.163], [0.712, 0.023, -2.213], [1.158, 0.515, 3.205], [-0.676, -0.73, -2.469], [1.364, 0.267, 0.947], [-1.968, 0.135, -0.423], [-1.061, -0.156, -1.894], [0.243, -0.093, 1.698], [0.234, -0.038, 0.182], [0.218, -0.095, 0.201], [0.06, -0.136, 0.026], [-0.192, -0.222, -0.223], [-0.297, -0.13, 0.089], [-0.223, -0.653, -0.073], [0.507, -0.325, -0.274], [-0.431, 0.017, -0.276], [-0.313, 0.159, 0.303], [0.422, -0.383, 0.176], [0.741, 0.039, -0.233], [0.339, 0.075, 0.338], [-0.286, 0.105, 0.269]],
 "work": [[0.015], [0.016], [0.016], [0.06], [0.041], [0.064], [0.053], [0.008], [0.038], [0.038], [0.008], [0.003], [-0.001], [-0.001], [0.002], [0.0], [0.003], [0.0], [0.0], [-0.004], [-0.006], [0.009], [0.0], [0.006]]}

Sum of the work: 0.367 eV. Energy above the relaxed shape: 0.372 eV